Enthalpies of homolysis of CCCC(=O)CC(=O)OC, computed (gas phase, 298.15 K, machine-learned potential, ±0.5 kcal/mol)

bond	radicals formed	enthalpy of homolysis (kcal/mol)
C-H	[CH2]CCC(=O)CC(=O)OC + hydrogen atom, [H]	101.6
C-O	CCCC(=O)C[C]=O + methoxy radical, C[O]	100.0
C-H	[CH2]OC(=O)CC(=O)CCC + hydrogen atom, [H]	99.8
C-H	C[CH]CC(=O)CC(=O)OC + hydrogen atom, [H]	98.9
C-H	CCCC(=O)[CH]C(=O)OC + hydrogen atom, [H]	92.9
C-H	CC[CH]C(=O)CC(=O)OC + hydrogen atom, [H]	91.7
C-C	methyl radical, [CH3] + [CH2]CC(=O)CC(=O)OC	89.8
C-O	CCCC(=O)CC([O])=O + methyl radical, [CH3]	88.7
C-C	[CH2]C(=O)CCC + CO[C]=O	86.4
C-C	[CH2]CC + COC(=O)C[C]=O	85.0
C-C	ethyl radical, [CH2]C + [CH2]C(=O)CC(=O)OC	83.4
C-C	CCC[C]=O + [CH2]C(=O)OC	78.3